Geometry of CS[C@@H]1CCC[C@@H](C(N)=O)C1, C8H15NOS (calculated, isolated molecules, Å, at the energy minimum)

26
C8H15NOS
C -0.9872 1.5923 1.1270
H -1.0483 -0.9554 0.0376
C 1.2517 0.4998 0.6755
H -1.2861 1.8952 -0.9900
H -1.2665 0.8585 1.8874
H 2.3202 0.7085 0.5914
H 3.3003 -1.4284 1.3011
H -2.4234 -1.9115 -3.0240
S 1.0949 -0.7533 1.9895
H 1.2129 -0.9091 -0.9700
H -1.4676 2.5320 1.4018
H -2.3049 -2.1647 -1.3158
H 0.7859 2.5602 0.4052
C -1.2624 -0.5416 -2.0598
C 2.3409 -1.9265 1.4302
H 0.9739 0.7645 -1.4359
N -2.0250 -1.6652 -2.1365
O -0.9817 0.1170 -3.0442
H -2.5703 0.9796 -0.2128
C -0.7928 -0.1624 -0.6703
H 2.0493 -2.4133 0.5026
H 0.8883 2.0821 2.0968
C 0.7238 0.0211 -0.6749
H 2.4362 -2.6807 2.2075
C 0.5272 1.7704 1.1164
C -1.4894 1.1307 -0.2360

Rotational constants (GHz): 1.408, 0.639, 0.523